Reaction energies, computed (isolated molecules, 298.15 K, machine-learned potential, ±0.8 kcal/mol)

| reaction | reaction enthalpy (kcal/mol) | ΔG (kcal/mol) |
| --- | --- | --- |
| COC(=O)N1CCN(OC(C)=O)CC1 + chlorine, ClCl = COC(=O)N1CCN(OC(=O)CCl)CC1 + hydrogen chloride, Cl | -22.7 | -21.7 |
| COC(=O)N1CCN(OC)CC1 + chlorine, ClCl = CON1CCN(C(=O)OCCl)CC1 + hydrogen chloride, Cl | -29.1 | -28.3 |
| COC(=O)N1CCN(S(C)(=O)=O)CC1 + chlorine, ClCl = COC(=O)N1CCN(S(=O)(=O)CCl)CC1 + hydrogen chloride, Cl | -23.1 | -22.5 |